## Conformers (calculated, isolated molecules, atoms numbered as in the SMILES, hydrogens last, ±0.1 kcal/mol)

### CO[P@@H]CC(N)=O

{"conformer": "1", "shape": "C1-O2-P3-C4 161°; O2-P3-C4-C5 63°; P3-C4-C5-N6 -65°; C4-C5-N6-H14 171°; hydrogen bond N6-H···O2 2.09 Å", "relative_energy_kcal_per_mol": 0.00}
{"conformer": "2", "shape": "C1-O2-P3-C4 167°; O2-P3-C4-C5 65°; P3-C4-C5-N6 -64°; C4-C5-N6-H14 20°; hydrogen bond N6-H···O2 2.09 Å", "relative_energy_kcal_per_mol": 0.01}
{"conformer": "3", "shape": "C1-O2-P3-C4 110°; O2-P3-C4-C5 63°; P3-C4-C5-N6 -61°; C4-C5-N6-H14 171°; hydrogen bond N6-H···O2 2.09 Å", "relative_energy_kcal_per_mol": 0.13}
{"conformer": "4", "shape": "C1-O2-P3-C4 167°; O2-P3-C4-C5 -79°; P3-C4-C5-N6 65°; C4-C5-N6-H14 -12°; hydrogen bond N6-H···O2 2.22 Å", "relative_energy_kcal_per_mol": 0.83}

### C1CC[C@@H]2CCS[C@@H]3NCSC[C@@]23CC1

{"conformer": "1", "shape": "C3 on C4 equatorial; N9 on C8 equatorial; C12 on C13 equatorial; C14 on C13 axial; S7 on C8 equatorial; C14 on C13 axial; C4 on C13 equatorial", "relative_energy_kcal_per_mol": 0.00}
{"conformer": "2", "shape": "C3 on C4 equatorial; N9 on C8 equatorial; C12 on C13 equatorial; C14 on C13 axial; S7 on C8 equatorial; C14 on C13 axial; C4 on C13 equatorial", "relative_energy_kcal_per_mol": 0.52}
{"conformer": "3", "shape": "differs in other angles", "relative_energy_kcal_per_mol": 0.96}
{"conformer": "4", "shape": "C3 on C4 equatorial; N9 on C8 equatorial; C12 on C13 equatorial; C14 on C13 axial; S7 on C8 equatorial; C14 on C13 axial; C4 on C13 equatorial", "relative_energy_kcal_per_mol": 2.15}
{"conformer": "5", "shape": "differs in other angles", "relative_energy_kcal_per_mol": 4.14}

### C1CC[C@@H]2CCS[C@H]3NCSC[C@@]23CC1

{"conformer": "1", "shape": "C3 on C4 axial; N9 on C8 equatorial; C12 on C13 axial; C14 on C13 equatorial; S7 on C8 axial; C14 on C13 axial; C4 on C13 equatorial", "relative_energy_kcal_per_mol": 0.00}
{"conformer": "2", "shape": "differs in other angles", "relative_energy_kcal_per_mol": 3.65}
{"conformer": "3", "shape": "differs in other angles", "relative_energy_kcal_per_mol": 4.95}
{"conformer": "4", "shape": "differs in other angles", "relative_energy_kcal_per_mol": 5.62}
{"conformer": "5", "shape": "differs in other angles", "relative_energy_kcal_per_mol": 6.54}

### C1CC[C@@H]2CCS[C@H]3NCSC[C@]23CC1

{"conformer": "1", "shape": "differs in other angles", "relative_energy_kcal_per_mol": 0.00}
{"conformer": "2", "shape": "differs in other angles", "relative_energy_kcal_per_mol": 1.50}
{"conformer": "3", "shape": "differs in other angles", "relative_energy_kcal_per_mol": 3.50}
{"conformer": "4", "shape": "differs in other angles", "relative_energy_kcal_per_mol": 4.44}
{"conformer": "5", "shape": "differs in other angles", "relative_energy_kcal_per_mol": 5.95}